Conformers, calculated (gas phase, atoms numbered as in the SMILES, hydrogens last, machine-learned potential, ±0.1 kcal/mol):

N[C@@H](CO)C1CC1:

conformer: shape, energy above the lowest (kcal/mol)
1: H8-N1-C2-C3 168°; N1-C2-C3-O4 -55°; C2-C3-O4-H13 39°; N1-C2-C5-C6 82°; hydrogen bond O4-H···N1 2.20 Å, 0.00
2: H8-N1-C2-C3 -166°; N1-C2-C3-O4 55°; C2-C3-O4-H13 -41°; N1-C2-C5-C6 83°; hydrogen bond O4-H···N1 2.21 Å, 0.18
3: H8-N1-C2-C3 165°; N1-C2-C3-O4 -56°; C2-C3-O4-H13 41°; N1-C2-C5-C6 -41°; hydrogen bond O4-H···N1 2.23 Å, 1.13
4: H8-N1-C2-C3 -164°; N1-C2-C3-O4 -54°; C2-C3-O4-H13 73°; N1-C2-C5-C6 86°, 1.35
5: H8-N1-C2-C3 58°; N1-C2-C3-O4 -63°; C2-C3-O4-H13 171°; N1-C2-C5-C6 156°, 1.42

N[C@@H](CO)c1ccc(Cc2cnnnc2)cc1:

1: H18-N1-C2-C3 -74°; N1-C2-C3-O4 -56°; C2-C3-O4-H23 40°; N1-C2-C5-C6 126°; C7-C8-C9-C10 -117°; hydrogen bond O4-H···N1 2.21 Å, 0.00
2: H18-N1-C2-C3 172°; N1-C2-C3-O4 -62°; C2-C3-O4-H23 170°; N1-C2-C5-C6 -34°; C7-C8-C9-C10 107°, 0.32
3: H18-N1-C2-C3 -172°; N1-C2-C3-O4 56°; C2-C3-O4-H23 -43°; N1-C2-C5-C6 152°; C7-C8-C9-C10 -87°; hydrogen bond O4-H···N1 2.25 Å, 0.42
4: H18-N1-C2-C3 -172°; N1-C2-C3-O4 56°; C2-C3-O4-H23 -42°; N1-C2-C5-C6 -29°; C7-C8-C9-C10 109°; hydrogen bond O4-H···N1 2.24 Å, 0.43
5: H18-N1-C2-C3 -173°; N1-C2-C3-O4 -56°; C2-C3-O4-H23 84°; N1-C2-C5-C6 143°; C7-C8-C9-C10 63°, 0.79

N[C@@H](CO)c1cccnn1:

1: H11-N1-C2-C3 -48°; N1-C2-C3-O4 59°; C2-C3-O4-H16 72°; N1-C2-C5-C6 54°; hydrogen bond O4-H···N10 2.13 Å, 0.00
2: H11-N1-C2-C3 -83°; N1-C2-C3-O4 -57°; C2-C3-O4-H16 44°; N1-C2-C5-C6 146°; hydrogen bond O4-H···N1 2.22 Å, 0.37
3: H11-N1-C2-C3 -50°; N1-C2-C3-O4 56°; C2-C3-O4-H16 64°; N1-C2-C5-C6 82°; hydrogen bond O4-H···N10 2.04 Å, 1.20
4: H11-N1-C2-C3 162°; N1-C2-C3-O4 -60°; C2-C3-O4-H16 -75°; N1-C2-C5-C6 -26°, 1.78
5: H11-N1-C2-C3 168°; N1-C2-C3-O4 -168°; C2-C3-O4-H16 -40°; N1-C2-C5-C6 -7°; hydrogen bond O4-H···N10 2.03 Å, 1.79

N[C@@H](CO)c1snnc1[C@](O)(Cl)COC(F)(F)F:

1: H19-N1-C2-C3 50°; N1-C2-C3-O4 -62°; C2-C3-O4-H24 166°; N1-C2-C5-S6 133°; N8-C9-C10-O11 -148°; hydrogen bond O11-H···N1 1.71 Å, 0.00
2: H19-N1-C2-C3 54°; N1-C2-C3-O4 171°; C2-C3-O4-H24 -91°; N1-C2-C5-S6 127°; N8-C9-C10-O11 -147°; hydrogen bond O11-H···N1 1.74 Å, 0.91
3: H19-N1-C2-C3 -168°; N1-C2-C3-O4 56°; C2-C3-O4-H24 -48°; N1-C2-C5-S6 -75°; N8-C9-C10-O11 -127°; hydrogen bond O4-H···N1 2.23 Å; hydrogen bond O11-H···O14 2.18 Å, 0.94
4: H19-N1-C2-C3 -74°; N1-C2-C3-O4 -56°; C2-C3-O4-H24 42°; N1-C2-C5-S6 -51°; N8-C9-C10-O11 -134°; hydrogen bond O4-H···N1 2.24 Å, 2.45
5: H19-N1-C2-C3 -55°; N1-C2-C3-O4 -59°; C2-C3-O4-H24 -83°; N1-C2-C5-S6 -37°; N8-C9-C10-O11 -135°; hydrogen bond O11-H···O14 2.17 Å, 4.68

N[C@@H](CO)n1nnnc1OC[N+](=O)[O-]:

1: H15-N1-C2-C3 -69°; N1-C2-C3-O4 -62°; C2-C3-O4-H20 48°; N1-C2-N5-N6 -66°; N8-C9-O10-C11 36°, 0.00
2: H15-N1-C2-C3 -74°; N1-C2-C3-O4 -59°; C2-C3-O4-H20 46°; N1-C2-N5-N6 111°; N8-C9-O10-C11 -23°, 0.57
3: H15-N1-C2-C3 102°; N1-C2-C3-O4 44°; C2-C3-O4-H20 80°; N1-C2-N5-N6 138°; N8-C9-O10-C11 18°; hydrogen bond N1-H···O4 2.29 Å; hydrogen bond O4-H···O13 2.03 Å, 1.07
4: H15-N1-C2-C3 -67°; N1-C2-C3-O4 -178°; C2-C3-O4-H20 -168°; N1-C2-N5-N6 -58°; N8-C9-O10-C11 26°, 1.21

N[C@@H](COc1cccc(CCO)c1)C1CCCCCCC1:

1: H22-N1-C2-C3 63°; N1-C2-C3-O4 -175°; C2-C3-O4-C5 -119°; C3-O4-C5-C6 145°; C8-C9-C10-C11 85°, 0.00
2: H22-N1-C2-C3 -65°; N1-C2-C3-O4 68°; C2-C3-O4-C5 179°; C3-O4-C5-C6 180°; C8-C9-C10-C11 -88°, 1.40
3: H22-N1-C2-C3 50°; N1-C2-C3-O4 -54°; C2-C3-O4-C5 -178°; C3-O4-C5-C6 -1°; C8-C9-C10-C11 91°, 1.48
4: H22-N1-C2-C3 171°; N1-C2-C3-O4 -66°; C2-C3-O4-C5 176°; C3-O4-C5-C6 2°; C8-C9-C10-C11 12°, 1.55
5: H22-N1-C2-C3 66°; N1-C2-C3-O4 172°; C2-C3-O4-C5 76°; C3-O4-C5-C6 -175°; C8-C9-C10-C11 -95°, 1.99